**Bond dissociation enthalpies of O=C(C[N+](=O)[O-])OCCl (calculated, gas phase, 298.15 K, machine-learned potential, ±2 kJ/mol)**

bond,radicals formed,bond dissociation enthalpy (kJ/mol)
C-N,[CH2]C(=O)OCCl + O=[N+][O-],211
C-Cl,[CH2]OC(=O)C[N+](=O)[O-] + [Cl],344
C-C,O=[C]OCCl + [CH2][N+](=O)[O-],368
C-O,[O]C(=O)C[N+](=O)[O-] + [CH2]Cl,371
C-O,O=[C]C[N+](=O)[O-] + [O]CCl,400
C-H,O=C([CH][N+](=O)[O-])OCCl + [H],414
C-H,O=C(C[N+](=O)[O-])O[CH]Cl + [H],415